Calculated positions (bohr) and forces (hartree/bohr, ±0.00018), one bond to hydrogen stretched or pressed. Atoms in the order of the SMILES, hydrogens last

molecule              bond    relaxed length (bohr)  length (bohr)  force on H, away from its neighbour (hartree/bohr)  energy above the relaxed shape (hartree)
C/C=C\[S@](C)=O       C3–H11  2.050                  1.884          0.0748                                              0.0057
N#CC/C=C/c1ccc(N)cc1  C3–H13  2.063                  2.477          -0.0747                                             0.0191

C/C=C\[S@](C)=O

atom x y z Fx Fy Fz
C1 -0.300 -1.034 -3.999 0.0002 0.0005 0.0002
C2 1.143 0.867 -2.489 -0.0013 -0.0017 -0.0004
C3 1.491 0.869 0.008 -0.0392 -0.0505 -0.0335
S4 0.401 -1.552 2.053 -0.0017 -0.0012 -0.0010
C5 -1.673 0.443 3.861 0.0002 0.0002 -0.0003
O6 2.541 -2.188 3.743 0.0008 0.0001 0.0003
H7 -1.937 -0.150 -4.884 0.0000 0.0000 -0.0001
H8 -0.951 -2.604 -2.849 0.0000 -0.0001 0.0001
H9 0.881 -1.771 -5.517 0.0001 -0.0001 -0.0003
H10 1.985 2.407 -3.546 0.0003 0.0004 -0.0002
H11 2.522 2.182 0.882 0.0408 0.0522 0.0347
H12 -3.155 1.174 2.636 0.0000 -0.0001 0.0001
H13 -2.474 -0.725 5.348 0.0001 0.0000 0.0001
H14 -0.560 1.968 4.675 -0.0001 0.0002 0.0002

N#CC/C=C/c1ccc(N)cc1

atom x y z Fx Fy Fz
N1 8.494 -0.468 3.806 0.0000 0.0003 -0.0001
C2 6.540 -0.392 4.780 -0.0018 -0.0031 0.0026
C3 4.052 -0.292 5.973 -0.0075 -0.0511 0.0350
C4 1.907 -0.167 4.110 0.0009 -0.0024 0.0043
C5 2.176 -0.175 1.600 0.0006 -0.0004 -0.0013
C6 0.142 -0.068 -0.275 0.0006 0.0001 0.0009
C7 0.770 0.153 -2.828 -0.0003 0.0000 -0.0007
C8 -1.071 0.279 -4.691 0.0010 0.0000 0.0002
C9 -3.623 0.179 -4.049 -0.0010 0.0001 0.0001
N10 -5.488 0.190 -5.909 0.0007 -0.0005 0.0002
C11 -4.276 -0.063 -1.499 0.0012 -0.0001 0.0008
C12 -2.425 -0.183 0.347 -0.0012 0.0002 -0.0010
H13 3.817 -2.287 7.423 0.0080 0.0603 -0.0433
H14 4.010 1.347 7.225 -0.0005 -0.0039 0.0024
H15 0.053 -0.059 4.969 0.0001 0.0001 -0.0001
H16 4.074 -0.260 0.827 -0.0001 -0.0002 0.0000
H17 2.742 0.234 -3.364 -0.0001 0.0000 0.0000
H18 -0.528 0.444 -6.656 0.0001 0.0000 -0.0001
H19 -7.185 0.814 -5.324 -0.0005 0.0002 0.0002
H20 -4.967 1.006 -7.544 0.0000 0.0002 -0.0004
H21 -6.248 -0.178 -0.972 -0.0003 0.0001 0.0001
H22 -3.002 -0.383 2.297 0.0001 0.0000 0.0002